Enthalpies of isomers of C11H12N2O2, computed (gas phase, 298.15 K, ±0.7 kcal/mol)

| isomer | ΔH relative to the lowest isomer listed (kcal/mol) |
| --- | --- |
| Cc1ccc(/C=N/C(=O)CC(N)=O)cc1 | 0.0 |
| NC(=O)/C=N/C(=O)CCc1ccccc1 | 7.0 |
| CN(Cc1ccc(C#N)cc1)C(=O)CO | 15.8 |
| CC(=O)N[C@H](C=O)/C=C/c1ccncc1 | 23.3 |
| CC(=O)C/C=N\C(=O)Cc1ccncc1 | 23.8 |
| COC(=O)/C=C/C=N/c1ccc(N)cc1 | 27.0 |
| C=CO[C@H](/C=C\C(N)=O)c1ccncc1 | 38.3 |
| Nc1ccc(/C=N/C(=O)C[C@H]2CO2)cc1 | 42.6 |
| C=CCC/N=C/c1ccc([N+](=O)[O-])cc1 | 97.7 |
| C=CCN/C=C/c1ccc([N+](=O)[O-])cc1 | 99.6 |
| C=CN[C@H](C=C)c1ccc([N+](=O)[O-])cc1 | 102.7 |
| O=[N+]([O-])c1ccc(/C=N/CC2CC2)cc1 | 103.9 |